Calculated conformers (gas phase, atoms numbered as in the SMILES, hydrogens last, ±0.004 eV)

CC(C)[C@H]1CC[C@@H](c2ccc([N+](=O)[O-])cc2)C1:

conformer: shape | ΔE (eV)
1: C1-C2-C4-C5 -177°; C6-C7-C8-C9 -127°; C10-C11-N12-O13 0° | 0.000
2: C1-C2-C4-C5 60°; C6-C7-C8-C9 52°; C10-C11-N12-O13 0° | 0.003
3: C1-C2-C4-C5 -175°; C6-C7-C8-C9 -60°; C10-C11-N12-O13 2° | 0.017
4: C1-C2-C4-C5 168°; C6-C7-C8-C9 -120°; C10-C11-N12-O13 0° | 0.045
5: C1-C2-C4-C5 -64°; C6-C7-C8-C9 62°; C10-C11-N12-O13 179° | 0.048

Oc1ccncc1C(F)(F)F:

1: H12-O1-C2-C3 -180°; C6-C7-C8-F9 -179° | 0.000
2: H12-O1-C2-C3 1°; C6-C7-C8-F9 -119° | 0.031